Conformers (computed, isolated molecules, atoms numbered as in the SMILES, hydrogens last, ±0.1 kcal/mol):

C#Cn1c(F)nnc1[C@@H](C)[C@H]1OCC[C@@H]1CCC:

conformer: shape | relative energy (kcal/mol)
1: N7-C8-C9-C10 -24°; C8-C9-C11-O12 171°; C14-C15-C16-C17 174°; C15-C16-C17-C18 -71° | 0.00
2: N7-C8-C9-C10 131°; C8-C9-C11-O12 -64°; C14-C15-C16-C17 65°; C15-C16-C17-C18 178° | 0.62
3: N7-C8-C9-C10 131°; C8-C9-C11-O12 -67°; C14-C15-C16-C17 60°; C15-C16-C17-C18 60° | 0.93
4: N7-C8-C9-C10 134°; C8-C9-C11-O12 -65°; C14-C15-C16-C17 175°; C15-C16-C17-C18 179° | 0.94
5: N7-C8-C9-C10 134°; C8-C9-C11-O12 -65°; C14-C15-C16-C17 72°; C15-C16-C17-C18 178° | 1.08

C=C[C@@H](CN)S/C=C/S(C)(=O)=O:

1: C1-C2-C3-C4 122°; C2-C3-C4-N5 -67°; C3-C4-N5-H19 63°; C2-C3-S6-C7 59°; C3-S6-C7-C8 176° | 0.00
2: C1-C2-C3-C4 123°; C2-C3-C4-N5 57°; C3-C4-N5-H19 -62°; C2-C3-S6-C7 57°; C3-S6-C7-C8 176° | 0.73
3: C1-C2-C3-C4 128°; C2-C3-C4-N5 56°; C3-C4-N5-H19 71°; C2-C3-S6-C7 57°; C3-S6-C7-C8 177° | 0.84
4: C1-C2-C3-C4 121°; C2-C3-C4-N5 -173°; C3-C4-N5-H19 175°; C2-C3-S6-C7 -62°; C3-S6-C7-C8 179° | 0.88
5: C1-C2-C3-C4 115°; C2-C3-C4-N5 -66°; C3-C4-N5-H19 52°; C2-C3-S6-C7 168°; C3-S6-C7-C8 172° | 0.92